Computed vibrations (gas phase, harmonic)

**N#C[C@H]1N[C@@H](N)C[C@H]1C#CCN, C8H12N4**

Harmonic vibrations (cm^-1): 6, 37, 65, 83, 116, 139, 213, 219, 281, 319, 339, 375, 411, 413, 467, 510, 527, 580, 653, 688, 762, 809, 826, 866, 891, 893, 923, 952, 1001, 1039, 1079, 1109, 1123, 1131, 1162, 1176, 1195, 1237, 1276, 1291, 1306, 1350, 1360, 1369, 1377, 1394, 1416, 1466, 1490, 1503, 1665, 1672, 2273, 2307, 3062, 3070, 3079, 3084, 3099, 3102, 3142, 3501, 3503, 3554, 3584, 3597
Zero-point energy: 529 kJ/mol
Entropy at 298.15 K (vibrations below 60 cm^-1 counted as 60): 466.5 J/(mol K)
Rotational constants (GHz): 1.725, 0.513, 0.471

**N#C[C@H]1N[C@@H](N)C[C@@H]1C#CCN, C8H12N4**

Harmonic vibrations (cm^-1): 2, 36, 63, 72, 122, 143, 199, 226, 262, 283, 319, 339, 398, 443, 464, 516, 539, 563, 690, 730, 759, 822, 837, 878, 892, 904, 929, 958, 981, 997, 1094, 1104, 1106, 1125, 1158, 1194, 1202, 1229, 1273, 1282, 1306, 1331, 1360, 1370, 1378, 1394, 1426, 1456, 1490, 1495, 1658, 1671, 2272, 2305, 3062, 3064, 3067, 3085, 3102, 3104, 3136, 3492, 3503, 3562, 3584, 3592
Zero-point energy: 529 kJ/mol
Entropy at 298.15 K (vibrations below 60 cm^-1 counted as 60): 469.9 J/(mol K)
Rotational constants (GHz): 1.751, 0.478, 0.428

**C=CO[C@H](Cl)/C=C\[N+](=O)[O-], C5H6ClNO3**

Harmonic vibrations (cm^-1): 29, 51, 85, 137, 161, 199, 250, 326, 393, 419, 430, 606, 632, 653, 706, 752, 799, 840, 866, 935, 962, 983, 984, 1060, 1119, 1219, 1241, 1292, 1334, 1362, 1388, 1408, 1448, 1594, 1685, 1717, 3166, 3182, 3193, 3229, 3260, 3277
Zero-point energy: 295 kJ/mol
Entropy at 298.15 K (vibrations below 60 cm^-1 counted as 60): 421.1 J/(mol K)
Rotational constants (GHz): 2.067, 0.629, 0.605